Bonds broken and formed (calculated, isolated molecules, 298.15 K, bond dissociation enthalpies in kJ/mol, machine-learned potential, ±1.8 kJ/mol)

CC1CC1=O + OO -> O=C1CC1CO + O: ΔH -255.8 kJ/mol
  broken: C-H in CC1CC1=O 411.8, O-O in OO 209.5
  formed: C-O in O=C1CC1CO 380.7, H-O in O 496.4

CC(O)S(C)=O + C -> CO + CCS(C)=O: ΔH 48.3 kJ/mol
  broken: O-C in CC(O)S(C)=O 405.5, C-H in C 438.0
  formed: O-C in CO 384.1, C-H in CCS(C)=O 411.1

OCCc1cccnc1 + O -> OO + CCc1cccnc1: ΔH 259.5 kJ/mol
  broken: O-C in OCCc1cccnc1 398.1, O-H in O 496.4
  formed: O-O in OO 209.5, C-H in CCc1cccnc1 425.5